Reaction enthalpies from bond strengths, calculated (isolated molecules, 298.15 K, bond dissociation enthalpies in kJ/mol, ±2 kJ/mol)

CCCC(=O)NCc1ccc(C(F)(F)F)cc1 + hydrogen chloride (Cl) → O=C(CCl)NCc1ccc(C(F)(F)F)cc1 + ethane (CC); broken C-C in CCCC(=O)NCc1ccc(C(F)(F)F)cc1 360.6, Cl-H in hydrogen chloride (Cl) 431.1; formed C-Cl in O=C(CCl)NCc1ccc(C(F)(F)F)cc1 335.4, C-H in ethane (CC) 422.8; ΔH 791.7 - 758.2 = 33.5 kJ/mol

CCCC(=O)NCc1ccc(N)cc1 + hydrogen ([H][H]) → NCc1ccc(N)cc1 + CCCC=O; broken N-C in CCCC(=O)NCc1ccc(N)cc1 408.8, H-H in hydrogen ([H][H]) 435.4; formed N-H in NCc1ccc(N)cc1 419.2, C-H in CCCC=O 373.0; ΔH 844.2 - 792.2 = 52.0 kJ/mol

CCCNC(=O)CC#N + hydrogen ([H][H]) → CCNC(=O)CC#N + methane (C); broken C-C in CCCNC(=O)CC#N 379.1, H-H in hydrogen ([H][H]) 435.4; formed C-H in CCNC(=O)CC#N 428.8, C-H in methane (C) 438.0; ΔH 814.5 - 866.8 = -52.3 kJ/mol

CCCNC(=O)CCC + hydrogen peroxide (OO) → 1-propanol (CCCO) + CCCNC(=O)O; broken C-C in CCCNC(=O)CCC 367.6, O-O in hydrogen peroxide (OO) 209.5; formed C-O in 1-propanol (CCCO) 393.4, C-O in CCCNC(=O)O 456.8; ΔH 577.1 - 850.2 = -273.1 kJ/mol

CCCNC(=O)CN(C)C + ammonia (N) → CN(C)CC(=O)NCN + ethane (CC); broken C-C in CCCNC(=O)CN(C)C 344.6, N-H in ammonia (N) 448.6; formed C-N in CN(C)CC(=O)NCN 344.6, C-H in ethane (CC) 422.8; ΔH 793.2 - 767.4 = 25.8 kJ/mol

CCCNC(=O)CNC(C)=O + chloromethane (CCl) → CCCCNC(=O)CNC(C)=O + hydrogen chloride (Cl); broken C-H in CCCNC(=O)CNC(C)=O 423.2, C-Cl in chloromethane (CCl) 349.7; formed C-C in CCCCNC(=O)CNC(C)=O 372.8, H-Cl in hydrogen chloride (Cl) 431.1; ΔH 772.9 - 803.9 = -31.0 kJ/mol